Isomers (calculated, isolated molecules, 298.15 K)

**C6H7NO3 (±0.8 kJ/mol)**

isomer,ΔH relative to the lowest isomer listed (kJ/mol)
CO/C(O)=C/C(=O)CC#N,0.0
CO/C(O)=C\C(=O)CC#N,55.7

**C11H16O3Si (±3 kJ/mol)**

isomer,ΔH relative to the lowest isomer listed (kJ/mol)
C[Si](C)(C)CC(=O)C(=O)Cc1ccco1,0.0
C[Si](C)(C)C(=O)CCC(=O)c1ccco1,27.8
C[Si](C)(C)[C@@H](O)/C=C/C(=O)c1ccco1,68.5

**C4H10N2OS2 (±0.8 kJ/mol)**

isomer,ΔH relative to the lowest isomer listed (kJ/mol)
N[C@@H]1[C@H](S)CS[C@]1(N)O,0.0
N[C@@H]1[C@@H](S)CS[C@]1(N)O,0.3
N[C@@H]1[C@@H](S)CS[C@@]1(N)O,2.9
N[C@@H]1[C@H](S)CS[C@@]1(N)O,5.3